# Calculated reaction energies (gas phase, 298.15 K, ±0.7 kcal/mol)

| reaction | type | heat of reaction (kcal/mol) |
| --- | --- | --- |
| CC=CBC[N+](=O)[O-] -> CC#CBC[N+](=O)[O-] + [H][H] | reverse of the hydrogenation of the C#C bond to C=C | 33.9 |
| COc1ccc(C)cc1 + O=CCC1CCC1 -> COc1ccc(C(=O)CC2CCC2)cc1 + C | reverse of the exchange of groups with methane | -11.9 |